Reaction thermochemistry (computed, isolated molecules, 298.15 K, ±2 to 4 kJ/mol):

reaction: type | heat of reaction (kJ/mol) | Gibbs energy of reaction (kJ/mol)
C#Cc1c(O)coc1[N+](=O)[O-] + water (O) ⇌ C#Cc1cocc1O + nitric acid (O[N+](=O)[O-]): reverse of the nitration of the aromatic ring with nitric acid | 98 | 92
acetylene (C#C) + Cc1cocc1O ⇌ C#Cc1cocc1O + methane (C): reverse of the exchange of groups with methane | -37 | -35
C=Cc1cocc1O ⇌ C#Cc1cocc1O + hydrogen ([H][H]): reverse of the hydrogenation of the C#C bond to C=C | 168 | 130
C#Cc1coc([N+](=O)[O-])c1O + water (O) ⇌ C#Cc1cocc1O + nitric acid (O[N+](=O)[O-]): reverse of the nitration of the aromatic ring with nitric acid | 123 | 115
C#Cc1coc(Cl)c1O + hydrogen chloride (Cl) ⇌ C#Cc1cocc1O + chlorine (ClCl): reverse of the chlorination of the aromatic ring | 106 | 105
C#Cc1c(O)coc1Cl + hydrogen chloride (Cl) ⇌ C#Cc1cocc1O + chlorine (ClCl): reverse of the chlorination of the aromatic ring | 111 | 109
CC(Cl)C(=O)CC#N ⇌ C=CC(=O)CC#N + hydrogen chloride (Cl): reverse of the addition of hydrogen chloride to the C=C bond | 61 | 16
N#CCC(=O)C(Br)CBr ⇌ C=CC(=O)CC#N + bromine (BrBr): reverse of the addition of bromine to the C=C bond | 107 | 60
C=CC(O)(C#N)CC#N ⇌ C=CC(=O)CC#N + hydrogen cyanide (C#N): reverse of the addition of hydrogen cyanide to the carbonyl group | 38 | -9
C=CC(=O)CC(N)=O ⇌ C=CC(=O)CC#N + water (O): reverse of the addition of water to the C≡N bond | 87 | 40
N#CCC(=O)C1CC=CCC1 ⇌ C=CC(=O)CC#N + 1,3-butadiene (C=CC=C): reverse of the Diels-Alder reaction with 1,3-butadiene | 168 | 107
C=CC(O)(O)CC#N ⇌ C=CC(=O)CC#N + water (O): reverse of the hydration of the carbonyl group | 26 | -23
CC(Br)C(=O)CC#N ⇌ C=CC(=O)CC#N + hydrogen bromide (Br): reverse of the addition of hydrogen bromide to the C=C bond | 71 | 26
ethylene (C=C) + CC(=O)CC#N ⇌ C=CC(=O)CC#N + methane (C): reverse of the exchange of groups with methane | -18 | -12
CSc1cc(Cl)ncc1-c1ccccc1 + hydrogen chloride (Cl) ⇌ CSc1ccncc1-c1ccccc1 + chlorine (ClCl): reverse of the chlorination of the aromatic ring | 128 | 126
CS(=O)c1ccncc1-c1ccccc1 + water (O) ⇌ CSc1ccncc1-c1ccccc1 + hydrogen peroxide (OO): reverse of the oxidation of the sulfur atom with hydrogen peroxide | 214 | 206
CSc1ccnc([N+](=O)[O-])c1-c1ccccc1 + water (O) ⇌ CSc1ccncc1-c1ccccc1 + nitric acid (O[N+](=O)[O-]): reverse of the nitration of the aromatic ring with nitric acid | 110 | 104
ClCSc1ccncc1-c1ccccc1 + hydrogen chloride (Cl) ⇌ CSc1ccncc1-c1ccccc1 + chlorine (ClCl): reverse of the chlorination of a saturated carbon | 113 | 108
CSc1c(Cl)cncc1-c1ccccc1 + hydrogen chloride (Cl) ⇌ CSc1ccncc1-c1ccccc1 + chlorine (ClCl): reverse of the chlorination of the aromatic ring | 110 | 107
CSc1cc([N+](=O)[O-])ncc1-c1ccccc1 + water (O) ⇌ CSc1ccncc1-c1ccccc1 + nitric acid (O[N+](=O)[O-]): reverse of the nitration of the aromatic ring with nitric acid | 119 | 113
methanol (CO) + CS(=O)(=O)C1CCN(C(=O)O)C(=O)C1 ⇌ COC(=O)N1CCC(S(C)(=O)=O)CC1=O + water (O): reverse of the hydrolysis of the C(=O)-O bond | 11 | 13
CS(=O)(=O)C1CCN(C(=O)OCCl)C(=O)C1 + hydrogen chloride (Cl) ⇌ COC(=O)N1CCC(S(C)(=O)=O)CC1=O + chlorine (ClCl): reverse of the chlorination of a saturated carbon | 116 | 111
COC(=O)N1CCC(S(C)(=O)=O)C(Cl)C1=O + hydrogen chloride (Cl) ⇌ COC(=O)N1CCC(S(C)(=O)=O)CC1=O + chlorine (ClCl): reverse of the chlorination of a saturated carbon | 97 | 93
C#CCC=CCOC1CC=CCC1 ⇌ C#CCC=CCOC=C + 1,3-butadiene (C=CC=C): reverse of the Diels-Alder reaction with 1,3-butadiene | 156 | 94
C=CCC=CCOC=C ⇌ C#CCC=CCOC=C + hydrogen ([H][H]): reverse of the hydrogenation of the C#C bond to C=C | 168 | 132
C#CCC(Br)CCOC=C ⇌ C#CCC=CCOC=C + hydrogen bromide (Br): reverse of the addition of hydrogen bromide to the C=C bond | 72 | 26
C#CCC(Br)C(Br)COC=C ⇌ C#CCC=CCOC=C + bromine (BrBr): reverse of the addition of bromine to the C=C bond | 117 | 68
C#CCC(O)CCOC=C ⇌ C#CCC=CCOC=C + water (O): reverse of the addition of water to the C=C bond | 58 | 8
C#CCC=CCOC(Br)CBr ⇌ C#CCC=CCOC=C + bromine (BrBr): reverse of the addition of bromine to the C=C bond | 119 | 70
C#CC(Cl)C=CCOC=C + hydrogen chloride (Cl) ⇌ C#CCC=CCOC=C + chlorine (ClCl): reverse of the chlorination of a saturated carbon | 106 | 105
C#CCC=CCOCC ⇌ C#CCC=CCOC=C + hydrogen ([H][H]): reverse of the hydrogenation of the C=C bond | 111 | 77
NC(=O)COC(=O)C(O)(Cl)Br + hydrogen chloride (Cl) ⇌ NC(=O)COC(=O)C(O)Br + chlorine (ClCl): reverse of the chlorination of a saturated carbon | 97 | 96
NC(=O)CO + O=C(O)C(O)Br ⇌ NC(=O)COC(=O)C(O)Br + water (O): reverse of the hydrolysis of the C(=O)-O bond | -14 | -5
ammonia (N) + O=C(O)COC(=O)C(O)Br ⇌ NC(=O)COC(=O)C(O)Br + water (O): reverse of the hydrolysis of the C(=O)-N bond | -15 | -15
NC(=O)COC(=O)C(=O)Br + hydrogen ([H][H]) ⇌ NC(=O)COC(=O)C(O)Br: reverse of the loss of hydrogen from the alcohol | -92 | -53
NC(=O)COC(=O)C(N)O + hydrogen bromide (Br) ⇌ NC(=O)COC(=O)C(O)Br + ammonia (N): reverse of the exchange of bromine for amino | 5 | 2
CC(=O)OCC(N)=O + OCBr ⇌ NC(=O)COC(=O)C(O)Br + methane (C): reverse of the exchange of groups with methane | -17 | -1
CCOC(=O)C(O)Br + formamide (NC=O) ⇌ NC(=O)COC(=O)C(O)Br + methane (C): reverse of the exchange of groups with methane | -27 | -16
NC(=O)C(Cl)OC(=O)C(O)Br + hydrogen chloride (Cl) ⇌ NC(=O)COC(=O)C(O)Br + chlorine (ClCl): reverse of the chlorination of a saturated carbon | 100 | 98
N#Cc1ccnc(C=NO)c1 + water (O) ⇌ N#Cc1ccnc(C=O)c1 + hydroxylamine (NO): reverse of the oxime formation | 60 | 55
N#Cc1ccnc(C=O)c1[N+](=O)[O-] + water (O) ⇌ N#Cc1ccnc(C=O)c1 + nitric acid (O[N+](=O)[O-]): reverse of the nitration of the aromatic ring with nitric acid | 68 | 62
N#Cc1ccnc(CO)c1 ⇌ N#Cc1ccnc(C=O)c1 + hydrogen ([H][H]): reverse of the hydrogenation of the C=O bond | 77 | 41
N#Cc1ccnc(C=O)c1Cl + hydrogen chloride (Cl) ⇌ N#Cc1ccnc(C=O)c1 + chlorine (ClCl): reverse of the chlorination of the aromatic ring | 94 | 92
COC(O)c1cc(C#N)ccn1 ⇌ N#Cc1ccnc(C=O)c1 + methanol (CO): reverse of the addition of methanol to the carbonyl group | 49 | -4
CN=Cc1cc(C#N)ccn1 + water (O) ⇌ N#Cc1ccnc(C=O)c1 + methylamine (CN): reverse of the imine formation with methylamine | 31 | 26
N#Cc1ccnc(C(O)C#N)c1 ⇌ N#Cc1ccnc(C=O)c1 + hydrogen cyanide (C#N): reverse of the addition of hydrogen cyanide to the carbonyl group | 48 | 2
CC(=O)Oc1cc(Cl)c(Br)c([N+](=O)[O-])c1 + hydrogen chloride (Cl) ⇌ CC(=O)Oc1ccc(Br)c([N+](=O)[O-])c1 + chlorine (ClCl): reverse of the chlorination of the aromatic ring | 107 | 105
CC(=O)Oc1cc([N+](=O)[O-])c(Br)c([N+](=O)[O-])c1 + water (O) ⇌ CC(=O)Oc1ccc(Br)c([N+](=O)[O-])c1 + nitric acid (O[N+](=O)[O-]): reverse of the nitration of the aromatic ring with nitric acid | 84 | 79
acetic acid (CC(=O)O) + O=[N+]([O-])c1cc(O)ccc1Br ⇌ CC(=O)Oc1ccc(Br)c([N+](=O)[O-])c1 + water (O): reverse of the hydrolysis of the C(=O)-O bond | 11 | 17
CC(=O)Oc1ccc(Br)c([N+](=O)[O-])c1[N+](=O)[O-] + water (O) ⇌ CC(=O)Oc1ccc(Br)c([N+](=O)[O-])c1 + nitric acid (O[N+](=O)[O-]): reverse of the nitration of the aromatic ring with nitric acid | 78 | 69
CC(=O)Oc1ccc(Br)c([N+](=O)[O-])c1Cl + hydrogen chloride (Cl) ⇌ CC(=O)Oc1ccc(Br)c([N+](=O)[O-])c1 + chlorine (ClCl): reverse of the chlorination of the aromatic ring | 103 | 101
CC(=O)Oc1ccc(Cl)c([N+](=O)[O-])c1 + hydrogen bromide (Br) ⇌ CC(=O)Oc1ccc(Br)c([N+](=O)[O-])c1 + hydrogen chloride (Cl): reverse of the exchange of bromine for chlorine | -5 | -4
O=C(CCl)Oc1ccc(Br)c([N+](=O)[O-])c1 + hydrogen chloride (Cl) ⇌ CC(=O)Oc1ccc(Br)c([N+](=O)[O-])c1 + chlorine (ClCl): reverse of the chlorination of a saturated carbon | 92 | 88
CC(=O)Oc1ccc(Br)c(N)c1 + 2 water (O) ⇌ CC(=O)Oc1ccc(Br)c([N+](=O)[O-])c1 + 3 hydrogen ([H][H]): reverse of the reduction of the nitro group with hydrogen | 497 | 483
ethane (CC) + Cc1ncno1 ⇌ CCc1ncno1 + methane (C): reverse of the exchange of groups with methane | -9 | -4
CCc1nc(Cl)no1 + hydrogen chloride (Cl) ⇌ CCc1ncno1 + chlorine (ClCl): reverse of the chlorination of the aromatic ring | 108 | 105
CC(Cl)c1ncno1 + hydrogen chloride (Cl) ⇌ CCc1ncno1 + chlorine (ClCl): reverse of the chlorination of a saturated carbon | 110 | 107
CCc1nc([N+](=O)[O-])no1 + water (O) ⇌ CCc1ncno1 + nitric acid (O[N+](=O)[O-]): reverse of the nitration of the aromatic ring with nitric acid | 78 | 73
ClCCc1ncno1 + hydrogen chloride (Cl) ⇌ CCc1ncno1 + chlorine (ClCl): reverse of the chlorination of a saturated carbon | 115 | 113
acetic acid (CC(=O)O) + COC(=O)c1nc2ccc(O)cc2[nH]1 ⇌ COC(=O)c1nc2ccc(OC(C)=O)cc2[nH]1 + water (O): reverse of the hydrolysis of the C(=O)-O bond | 9 | 14
CC(=O)Oc1ccc2nc(C(=O)O)[nH]c2c1 + methanol (CO) ⇌ COC(=O)c1nc2ccc(OC(C)=O)cc2[nH]1 + water (O): reverse of the hydrolysis of the C(=O)-O bond | -13 | -8
COC(=O)c1nc2ccc(OC(C)=O)c([N+](=O)[O-])c2[nH]1 + water (O) ⇌ COC(=O)c1nc2ccc(OC(C)=O)cc2[nH]1 + nitric acid (O[N+](=O)[O-]): reverse of the nitration of the aromatic ring with nitric acid | 118 | 108
CC(=O)Oc1ccc2nc(C(=O)OCCl)[nH]c2c1 + hydrogen chloride (Cl) ⇌ COC(=O)c1nc2ccc(OC(C)=O)cc2[nH]1 + chlorine (ClCl): reverse of the chlorination of a saturated carbon | 115 | 110
COC(=O)c1nc2cc([N+](=O)[O-])c(OC(C)=O)cc2[nH]1 + water (O) ⇌ COC(=O)c1nc2ccc(OC(C)=O)cc2[nH]1 + nitric acid (O[N+](=O)[O-]): reverse of the nitration of the aromatic ring with nitric acid | 110 | 101
COC(=O)c1nc2ccc(OC(=O)CCl)cc2[nH]1 + hydrogen chloride (Cl) ⇌ COC(=O)c1nc2ccc(OC(C)=O)cc2[nH]1 + chlorine (ClCl): reverse of the chlorination of a saturated carbon | 94 | 88
ethane (CC) + COC(=O)c1nc2ccc(OC=O)cc2[nH]1 ⇌ COC(=O)c1nc2ccc(OC(C)=O)cc2[nH]1 + methane (C): reverse of the exchange of groups with methane | -43 | -42
COC(=O)c1nc2ccc(OC(C)=O)c(Cl)c2[nH]1 + hydrogen chloride (Cl) ⇌ COC(=O)c1nc2ccc(OC(C)=O)cc2[nH]1 + chlorine (ClCl): reverse of the chlorination of the aromatic ring | 118 | 116
CS(=O)(=O)c1cnc(-c2ccccc2)c(Cl)c1 + hydrogen chloride (Cl) ⇌ CS(=O)(=O)c1ccc(-c2ccccc2)nc1 + chlorine (ClCl): reverse of the chlorination of the aromatic ring | 104 | 101
CS(=O)(=O)c1ccc(-c2ccccc2)nc1Cl + hydrogen chloride (Cl) ⇌ CS(=O)(=O)c1ccc(-c2ccccc2)nc1 + chlorine (ClCl): reverse of the chlorination of the aromatic ring | 117 | 113
CS(=O)(=O)c1cnc(-c2ccccc2)c([N+](=O)[O-])c1 + water (O) ⇌ CS(=O)(=O)c1ccc(-c2ccccc2)nc1 + nitric acid (O[N+](=O)[O-]): reverse of the nitration of the aromatic ring with nitric acid | 91 | 84
O=S(=O)(CCl)c1ccc(-c2ccccc2)nc1 + hydrogen chloride (Cl) ⇌ CS(=O)(=O)c1ccc(-c2ccccc2)nc1 + chlorine (ClCl): reverse of the chlorination of a saturated carbon | 97 | 94
CS(=O)(=O)c1ccc(-c2ccc([N+](=O)[O-])cc2)nc1 + water (O) ⇌ CS(=O)(=O)c1ccc(-c2ccccc2)nc1 + nitric acid (O[N+](=O)[O-]): reverse of the nitration of the aromatic ring with nitric acid | 124 | 118